## Conformers of C=C[C@@H](OC/C=C\C(C)(C)C)N(C)C (calculated, gas phase, atoms numbered as in the SMILES, hydrogens last, machine-learned potential, ±0.004 eV)

conformer,shape,ΔE (eV)
1,C1-C2-C3-O4 138°; C2-C3-O4-C5 -168°; C3-O4-C5-C6 73°; O4-C5-C6-C7 -136°; C6-C7-C8-C9 66°,0.000
2,C1-C2-C3-O4 -3°; C2-C3-O4-C5 -87°; C3-O4-C5-C6 -75°; O4-C5-C6-C7 120°; C6-C7-C8-C9 122°,0.038
3,C1-C2-C3-O4 -5°; C2-C3-O4-C5 -85°; C3-O4-C5-C6 175°; O4-C5-C6-C7 -147°; C6-C7-C8-C9 -171°,0.039
4,C1-C2-C3-O4 -5°; C2-C3-O4-C5 -87°; C3-O4-C5-C6 172°; O4-C5-C6-C7 109°; C6-C7-C8-C9 -56°,0.060
5,C1-C2-C3-O4 1°; C2-C3-O4-C5 -167°; C3-O4-C5-C6 -178°; O4-C5-C6-C7 120°; C6-C7-C8-C9 64°,0.072